## Electron affinities of radicals (computed, isolated molecules, 298.15 K, ±0.5 kcal/mol)

| radical | anion | electron affinity (kcal/mol) |
| --- | --- | --- |
| [NH]CNc1nn[nH]n1 | [NH-]CNc1nn[nH]n1 | 33.7 |
| NC[N]c1nn[nH]n1 | NC[N-]c1nn[nH]n1 | 51.0 |
| [NH]C(=O)c1ccc2ccc(C(N)=O)cc2n1 | [NH-]C(=O)c1ccc2ccc(C(N)=O)cc2n1 | 74.8 |
| NCNC1=N[N]N=N1 | NCNc1nn[n-]n1 | 75.9 |
| [NH]C(=O)c1ccc2ccc(C(N)=O)nc2c1 | [NH-]C(=O)c1ccc2ccc(C(N)=O)nc2c1 | 78.4 |